Enthalpies of isomers of C6H13NS (calculated, gas phase, 298.15 K, ±0.18 kcal/mol):

isomer	relative enthalpy (kcal/mol)
C[C@H]1CC[C@H](N)SC1	0.0
C[C@H]1CC[C@@H](N)SC1	1.1